Enthalpies of isomers, calculated (isolated molecules, 298.15 K, ±1.1 kJ/mol)

C14H18O

| isomer | enthalpy above the lowest of these (kJ/mol) |
| --- | --- |
| C=C(CO/C=C\C(C)C)c1ccccc1 | 0 |
| C=C(CO/C=C/C(C)C)c1ccccc1 | 4 |

C14H21N3

| isomer | enthalpy above the lowest of these (kJ/mol) |
| --- | --- |
| C[C@H](c1ccncn1)[C@H]1CCC[C@H]2CC[C@H]2N1 | 0 |
| C[C@H](c1ccncn1)[C@H]1CCC[C@@H]2CC[C@@H]2N1 | 8 |
| C[C@H](c1ccncn1)[C@H]1CCC[C@@H]2CC[C@H]2N1 | 9 |
| C[C@H](c1ccncn1)[C@@H]1CCC[C@H]2CC[C@@H]2N1 | 9 |